Computed effects of one substituent (isolated molecules, 298.15 K, machine-learned potential, ±0.6 kcal/mol)

**Bond dissociation enthalpy**

substituent: molecule; product; bond dissociation enthalpy (kcal/mol)
carbamoyl: Cc1cc2cccc(C(N)=O)c2[nH]1; Cc1cc2cc[c]c(C(N)=O)c2[nH]1 + [H]; 111.2
tert-butyl: Cc1cc2cccc(C(C)(C)C)c2[nH]1; Cc1cc2cc[c]c(C(C)(C)C)c2[nH]1 + [H]; 111.2
isopropyl: Cc1cc2cccc(C(C)C)c2[nH]1; Cc1cc2cc[c]c(C(C)C)c2[nH]1 + [H]; 112.2
acetyl: CC(=O)c1cccc2cc(C)[nH]c12; CC(=O)c1[c]ccc2cc(C)[nH]c12 + [H]; 112.3
dimethylamino: Cc1cc2cccc(N(C)C)c2[nH]1; Cc1cc2cc[c]c(N(C)C)c2[nH]1 + [H]; 112.7
H: Cc1cc2ccccc2[nH]1; Cc1cc2cc[c]cc2[nH]1 + [H]; 112.9
benzyl: Cc1cc2cccc(Cc3ccccc3)c2[nH]1; Cc1cc2cc[c]c(Cc3ccccc3)c2[nH]1 + [H]; 113.0
hydroxymethyl: Cc1cc2cccc(CO)c2[nH]1; Cc1cc2cc[c]c(CO)c2[nH]1 + [H]; 113.1
cyclopropyl: Cc1cc2cccc(C3CC3)c2[nH]1; Cc1cc2cc[c]c(C3CC3)c2[nH]1 + [H]; 113.2
methoxy: COc1cccc2cc(C)[nH]c12; COc1[c]ccc2cc(C)[nH]c12 + [H]; 113.2
amino: Cc1cc2cccc(N)c2[nH]1; Cc1cc2cc[c]c(N)c2[nH]1 + [H]; 113.5
formyl: Cc1cc2cccc(C=O)c2[nH]1; Cc1cc2cc[c]c(C=O)c2[nH]1 + [H]; 113.7
mercapto: Cc1cc2cccc(S)c2[nH]1; Cc1cc2cc[c]c(S)c2[nH]1 + [H]; 113.9
methoxycarbonyl: COC(=O)c1cccc2cc(C)[nH]c12; COC(=O)c1[c]ccc2cc(C)[nH]c12 + [H]; 114.0
trifluoromethyl: Cc1cc2cccc(C(F)(F)F)c2[nH]1; Cc1cc2cc[c]c(C(F)(F)F)c2[nH]1 + [H]; 114.1
ethynyl: C#Cc1cccc2cc(C)[nH]c12; C#Cc1[c]ccc2cc(C)[nH]c12 + [H]; 114.2
bromo: Cc1cc2cccc(Br)c2[nH]1; Cc1cc2cc[c]c(Br)c2[nH]1 + [H]; 114.3
methylsulfonyl: Cc1cc2cccc(S(C)(=O)=O)c2[nH]1; Cc1cc2cc[c]c(S(C)(=O)=O)c2[nH]1 + [H]; 114.7
fluoro: Cc1cc2cccc(F)c2[nH]1; Cc1cc2cc[c]c(F)c2[nH]1 + [H]; 115.4
nitro: Cc1cc2cccc([N+](=O)[O-])c2[nH]1; Cc1cc2cc[c]c([N+](=O)[O-])c2[nH]1 + [H]; 115.7

**Deprotonation enthalpy**

substituent: molecule; product; deprotonation enthalpy (kcal/mol)
methylsulfonyl: CN(C)c1ccc(S(C)(=O)=O)[nH]1; CN(C)c1ccc(S(C)(=O)=O)[n-]1; 336.5
carboxy: CN(C)c1ccc(C(=O)O)[nH]1; CN(C)c1ccc(C(=O)O)[n-]1; 338.0
acetoxy: CC(=O)Oc1ccc(N(C)C)[nH]1; CC(=O)Oc1ccc(N(C)C)[n-]1; 343.1
formyl: CN(C)c1ccc(C=O)[nH]1; CN(C)c1ccc(C=O)[n-]1; 343.4
bromo: CN(C)c1ccc(Br)[nH]1; CN(C)c1ccc(Br)[n-]1; 344.0
chloro: CN(C)c1ccc(Cl)[nH]1; CN(C)c1ccc(Cl)[n-]1; 344.9
acetyl: CC(=O)c1ccc(N(C)C)[nH]1; CC(=O)c1ccc(N(C)C)[n-]1; 345.0
acetamido: CC(=O)Nc1ccc(N(C)C)[nH]1; CC(=O)Nc1ccc(N(C)C)[n-]1; 345.2
fluoro: CN(C)c1ccc(F)[nH]1; CN(C)c1ccc(F)[n-]1; 345.5
methoxycarbonyl: COC(=O)c1ccc(N(C)C)[nH]1; COC(=O)c1ccc(N(C)C)[n-]1; 346.9
ethynyl: C#Cc1ccc(N(C)C)[nH]1; C#Cc1ccc(N(C)C)[n-]1; 347.5
hydroxy: CN(C)c1ccc(O)[nH]1; CN(C)c1ccc(O)[n-]1; 349.5
vinyl: C=Cc1ccc(N(C)C)[nH]1; C=Cc1ccc(N(C)C)[n-]1; 350.2
methoxy: COc1ccc(N(C)C)[nH]1; COc1ccc(N(C)C)[n-]1; 352.1
dimethylamino: CN(C)c1ccc(N(C)C)[nH]1; CN(C)c1ccc(N(C)C)[n-]1; 352.4
tert-butyl: CN(C)c1ccc(C(C)(C)C)[nH]1; CN(C)c1ccc(C(C)(C)C)[n-]1; 352.8
cyclopropyl: CN(C)c1ccc(C2CC2)[nH]1; CN(C)c1ccc(C2CC2)[n-]1; 353.2
isopropyl: CC(C)c1ccc(N(C)C)[nH]1; CC(C)c1ccc(N(C)C)[n-]1; 353.8
amino: CN(C)c1ccc(N)[nH]1; CN(C)c1ccc(N)[n-]1; 354.5
H: CN(C)c1ccc[nH]1; CN(C)c1ccc[n-]1; 355.9

**Hydrolysis of the C(=O)-N bond with O**

substituent: molecule; product; reaction enthalpy (kcal/mol)
chloro: CN(C)C(N)C(=O)NCCl; CN(C)C(N)C(=O)O + NCCl; 6.8
nitro: CN(C)C(N)C(=O)NC[N+](=O)[O-]; CN(C)C(N)C(=O)O + NC[N+](=O)[O-]; 8.3
trifluoromethyl: CN(C)C(N)C(=O)NCC(F)(F)F; CN(C)C(N)C(=O)O + NCC(F)(F)F; 8.5
methoxy: COCNC(=O)C(N)N(C)C; CN(C)C(N)C(=O)O + COCN; 8.7
acetoxy: CC(=O)OCNC(=O)C(N)N(C)C; CC(=O)OCN + CN(C)C(N)C(=O)O; 8.7
ethynyl: C#CCNC(=O)C(N)N(C)C; C#CCN + CN(C)C(N)C(=O)O; 9.2
methylsulfonyl: CN(C)C(N)C(=O)NCS(C)(=O)=O; CN(C)C(N)C(=O)O + CS(=O)(=O)CN; 9.5
methoxycarbonyl: COC(=O)CNC(=O)C(N)N(C)C; CN(C)C(N)C(=O)O + COC(=O)CN; 9.9
formyl: CN(C)C(N)C(=O)NCC=O; CN(C)C(N)C(=O)O + NCC=O; 10.2
aminomethyl: CN(C)C(N)C(=O)NCCN; CN(C)C(N)C(=O)O + NCCN; 10.3
mercapto: CN(C)C(N)C(=O)NCS; CN(C)C(N)C(=O)O + NCS; 10.4
hydroxy: CN(C)C(N)C(=O)NCO; CN(C)C(N)C(=O)O + NCO; 10.4
methylthio: CSCNC(=O)C(N)N(C)C; CN(C)C(N)C(=O)O + CSCN; 10.5
acetyl: CC(=O)CNC(=O)C(N)N(C)C; CC(=O)CN + CN(C)C(N)C(=O)O; 10.8
cyclopropyl: CN(C)C(N)C(=O)NCC1CC1; CN(C)C(N)C(=O)O + NCC1CC1; 10.9
dimethylamino: CN(C)CNC(=O)C(N)N(C)C; CN(C)C(N)C(=O)O + CN(C)CN; 11.0
H: CNC(=O)C(N)N(C)C; CN + CN(C)C(N)C(=O)O; 11.0
amino: CN(C)C(N)C(=O)NCN; CN(C)C(N)C(=O)O + NCN; 11.1
methyl: CCNC(=O)C(N)N(C)C; CCN + CN(C)C(N)C(=O)O; 11.3
benzyl: CN(C)C(N)C(=O)NCCc1ccccc1; CN(C)C(N)C(=O)O + NCCc1ccccc1; 11.7